## Calculated reaction enthalpies from bond strengths (gas phase, 298.15 K, bond dissociation enthalpies in kJ/mol, ±2 kJ/mol)

O=[N+]([O-])CCOO + ammonia, N → NCC[N+](=O)[O-] + hydrogen peroxide, OO
Broken: C-O in O=[N+]([O-])CCOO 297.4, N-H in ammonia, N 448.6
Formed: C-N in NCC[N+](=O)[O-] 365.3, O-H in hydrogen peroxide, OO 363.8
ΔH = 746.0 - 729.1 = 16.9 kJ/mol

C=CCC(=O)OCCC + hydrogen chloride, Cl → CCCCl + C=CCC(=O)O
Broken: C-O in C=CCC(=O)OCCC 376.6, Cl-H in hydrogen chloride, Cl 431.1
Formed: C-Cl in CCCCl 356.2, O-H in C=CCC(=O)O 459.4
ΔH = 807.7 - 815.6 = -7.9 kJ/mol

C=NC(=O)CC(C)C + water, O → CC(C)CO + C=NC=O
Broken: C-C in C=NC(=O)CC(C)C 296.6, O-H in water, O 496.4
Formed: C-O in CC(C)CO 394.9, C-H in C=NC=O 307.9
ΔH = 793.0 - 702.8 = 90.2 kJ/mol

CN=C(CC#N)CCCl + hydrogen, [H][H] → acetonitrile, CC#N + CN=CCCCl
Broken: C-C in CN=C(CC#N)CCCl 328.2, H-H in hydrogen, [H][H] 435.4
Formed: C-H in acetonitrile, CC#N 403.1, C-H in CN=CCCCl 399.9
ΔH = 763.6 - 803.0 = -39.4 kJ/mol